# Effects of one substituent (computed, isolated molecules, 298.15 K, ±0.5 kcal/mol)

## Bond dissociation enthalpy

substituent: molecule, product, bond dissociation enthalpy (kcal/mol)
bromo: CC(C)CCc1cccc(Br)c1, CC(C)CCc1[c]ccc(Br)c1 + [H], 113.1
cyano: CC(C)CCc1cccc(C#N)c1, CC(C)CCc1[c]ccc(C#N)c1 + [H], 112.8
acetamido: CC(=O)Nc1cccc(CCC(C)C)c1, CC(=O)Nc1cc[c]c(CCC(C)C)c1 + [H], 113.2
methoxy: COc1cccc(CCC(C)C)c1, COc1cc[c]c(CCC(C)C)c1 + [H], 113.4
H: CC(C)CCc1ccccc1, CC(C)CCc1[c]cccc1 + [H], 112.3
isopropyl: CC(C)CCc1cccc(C(C)C)c1, CC(C)CCc1[c]ccc(C(C)C)c1 + [H], 112.6
ethynyl: C#Cc1cccc(CCC(C)C)c1, C#Cc1cc[c]c(CCC(C)C)c1 + [H], 112.7
methylsulfonyl: CC(C)CCc1cccc(S(C)(=O)=O)c1, CC(C)CCc1[c]ccc(S(C)(=O)=O)c1 + [H], 112.7

ethyl: C=CCC(CC)OC(C)=O, C=C[CH]C(CC)OC(C)=O + [H], 87.3
cyano: C=CCC(C#N)OC(C)=O, C=C[CH]C(C#N)OC(C)=O + [H], 88.4
H: C=CCCOC(C)=O, C=C[CH]COC(C)=O + [H], 86.7
methyl: C=CCC(C)OC(C)=O, C=C[CH]C(C)OC(C)=O + [H], 86.9
4-aminophenyl: C=CCC(OC(C)=O)c1ccc(N)cc1, C=C[CH]C(OC(C)=O)c1ccc(N)cc1 + [H], 86.9
fluoro: C=CCC(F)OC(C)=O, C=C[CH]C(F)OC(C)=O + [H], 88.4
vinyl: C=CCC(C=C)OC(C)=O, C=C[CH]C(C=C)OC(C)=O + [H], 87.6

## Deprotonation enthalpy

substituent: molecule, product, deprotonation enthalpy (kcal/mol)
carbamoyl: NC(=O)COCC(N)=O, NC(=O)[CH-]OCC(N)=O, 358.6
cyano: N#CCOCC(N)=O, N#C[CH-]OCC(N)=O, 361.4
formyl: NC(=O)COCC=O, NC(=O)CO[CH-]C=O, 343.2
carboxy: NC(=O)COCC(=O)O, NC(=O)CO[CH-]C(=O)O, 352.0
acetyl: CC(=O)COCC(N)=O, CC(=O)[CH-]OCC(N)=O, 346.6
nitro: NC(=O)COC[N+](=O)[O-], NC(=O)CO[CH-][N+](=O)[O-], 340.9
methylsulfonyl: CS(=O)(=O)COCC(N)=O, CS(=O)(=O)[CH-]OCC(N)=O, 361.1
methoxycarbonyl: COC(=O)COCC(N)=O, COC(=O)[CH-]OCC(N)=O, 355.3